Relaxed molecules, calculated positions (nm). Atoms in the order of the SMILES, hydrogens last

24
C11H12O
C -0.2796 -0.1745 0.3317
C -0.2689 -0.1105 0.2303
C -0.2524 -0.0351 0.1062
C -0.1291 -0.0805 0.0250
C -0.1265 -0.0101 -0.1072
C -0.0254 0.0657 -0.1496
C 0.1006 0.0874 -0.0714
C 0.2202 0.0423 -0.1521
C 0.3474 0.1138 -0.1459
O 0.2602 0.1287 -0.2585
C 0.0983 0.0171 0.0610
C -0.0030 -0.0588 0.1031
H -0.2902 -0.2302 0.4215
H -0.2425 0.0712 0.1288
H -0.3419 -0.0469 0.0449
H -0.1413 -0.1880 0.0077
H -0.2141 -0.0220 -0.1701
H -0.0307 0.1137 -0.2465
H 0.1141 0.1950 -0.0553
H 0.2215 -0.0631 -0.1779
H 0.4398 0.0615 -0.1667
H 0.3552 0.2015 -0.0827
H 0.1858 0.0289 0.1239
H 0.0027 -0.1069 0.2000

SMILES: C#CC[C@H]1C=C[C@H]([C@@H]2CO2)C=C1

---

29
C13H15F
C -0.2887 0.4162 0.0566
C -0.2200 0.2838 0.0390
C -0.2447 0.1776 0.1256
C -0.1786 0.0562 0.1103
C -0.0861 0.0365 0.0077
C -0.0202 -0.0939 -0.0046
C 0.0618 -0.1328 -0.1029
C 0.1287 -0.2646 -0.1107
C 0.1493 -0.3510 0.0101
C 0.2679 -0.2842 -0.0543
C 0.3344 -0.1730 0.0190
F 0.3940 -0.0852 -0.0713
C -0.0610 0.1437 -0.0790
C -0.1271 0.2645 -0.0634
H -0.3814 0.4052 0.1125
H -0.3120 0.4614 -0.0396
H -0.2250 0.4860 0.1112
H -0.3164 0.1897 0.2058
H -0.1996 -0.0251 0.1786
H -0.0429 -0.1645 0.0748
H 0.0840 -0.0650 -0.1846
H 0.1121 -0.3174 -0.2038
H 0.1174 -0.3122 0.1058
H 0.1390 -0.4579 -0.0010
H 0.3344 -0.3469 -0.1122
H 0.2624 -0.1159 0.0775
H 0.4133 -0.2100 0.0844
H 0.0109 0.1330 -0.1590
H -0.1061 0.3456 -0.1319

SMILES: Cc1ccc(/C=C/[C@@H]2C[C@@H]2CF)cc1